**Heats of reaction, computed (gas phase, 298.15 K, machine-learned potential, ±0.03 eV)**

reaction: type | reaction enthalpy (eV) | Gibbs energy of reaction (eV)
CCOc1c(C(=O)O)cc([Si](C)(C)C)cc1C(=O)OC + nitric acid (O[N+](=O)[O-]) → CCOc1c(C(=O)O)cc([Si](C)(C)C)c([N+](=O)[O-])c1C(=O)OC + water (O): nitration of the aromatic ring with nitric acid | -1.077 | -0.988
CCOc1c(C(=O)O)cc([Si](C)(C)C)cc1C(=O)OC + chlorine (ClCl) → CCOc1c(C(=O)O)cc([Si](C)(C)C)cc1C(=O)OCCl + hydrogen chloride (Cl): chlorination of a saturated carbon | -1.137 | -1.095
CCOc1c(C(=O)O)cc([Si](C)(C)C)cc1C(=O)OC + methane (C) → CCOc1c(C)cc([Si](C)(C)C)cc1C(=O)O + methyl formate (COC=O): exchange of groups with methane | 0.256 | 0.132
CCOc1c(C(=O)O)cc([Si](C)(C)C)cc1C(=O)OC + water (O) → CCOc1c(C(=O)O)cc([Si](C)(C)C)cc1C(=O)O + methanol (CO): hydrolysis of the C(=O)-O bond | 0.180 | 0.134
CCOc1c(C(=O)O)cc([Si](C)(C)C)cc1C(=O)OC + chlorine (ClCl) → CCOc1c(C(=O)O)cc([Si](C)(C)CCl)cc1C(=O)OC + hydrogen chloride (Cl): chlorination of a saturated carbon | -1.016 | -0.996
CCOc1c(C(=O)O)cc([Si](C)(C)C)cc1C(=O)OC → CCOc1ccc([Si](C)(C)C)cc1C(=O)OC + carbon dioxide (O=C=O): loss of carbon dioxide | -0.309 | -0.801
CCOc1c(C(=O)O)cc([Si](C)(C)C)cc1C(=O)OC + methylamine (CN) → CCOc1c(C(=O)NC)cc([Si](C)(C)C)cc1C(=O)OC + water (O): condensation of the acid with methylamine | -0.438 | -0.410
CCOc1c(C(=O)O)cc([Si](C)(C)C)cc1C(=O)OC + chlorine (ClCl) → CCOc1c(C(=O)OC)cc([Si](C)(C)C)c(Cl)c1C(=O)O + hydrogen chloride (Cl): chlorination of the aromatic ring | -1.123 | -1.109
C=CCc1cc(C(C)C)n[nH]1 + water (O) → CC(O)Cc1cc(C(C)C)n[nH]1: addition of water to the C=C bond | -0.607 | -0.096
C=CCc1cc(C(C)C)n[nH]1 + hydrogen chloride (Cl) → CC(C)c1cc(CCCCl)[nH]n1: addition of hydrogen chloride to the C=C bond | -0.692 | -0.200
C=CCc1cc(C(C)C)n[nH]1 + hydrogen chloride (Cl) → CC(Cl)Cc1cc(C(C)C)n[nH]1: addition of hydrogen chloride to the C=C bond | -0.790 | -0.305
C=CCc1cc(C(C)C)n[nH]1 + nitric acid (O[N+](=O)[O-]) → C=CCc1[nH]nc(C(C)C)c1[N+](=O)[O-] + water (O): nitration of the aromatic ring with nitric acid | -1.316 | -1.231
C=CCc1cc(C(C)C)n[nH]1 + methane (C) → ethylene (C=C) + CCc1cc(C(C)C)n[nH]1: exchange of groups with methane | 0.243 | 0.196
C=CCc1cc(C(C)C)n[nH]1 + chlorine (ClCl) → C=CCc1cc(C(C)CCl)n[nH]1 + hydrogen chloride (Cl): chlorination of a saturated carbon | -1.260 | -1.232
C=CCc1cc(C(C)C)n[nH]1 + hydrogen bromide (Br) → CC(Br)Cc1cc(C(C)C)n[nH]1: addition of hydrogen bromide to the C=C bond | -0.865 | -0.375
C=CCc1cc(C(C)C)n[nH]1 + water (O) → CC(C)c1cc(CCCO)[nH]n1: addition of water to the C=C bond | -0.434 | 0.080
C#CCC(CC#C)(OC)OC + methane (C) → propyne (C#CC) + C#CCC(C)(OC)OC: exchange of groups with methane | 0.089 | 0.007
C#CCC(CC#C)(OC)OC + methane (C) → acetylene (C#C) + C#CCC(CC)(OC)OC: exchange of groups with methane | 0.368 | 0.348
C#CCC(CC#C)(OC)OC + hydrogen ([H][H]) → C#CCC(CC=C)(OC)OC: hydrogenation of the C#C bond to C=C | -1.687 | -1.329
C#CCC(CC#C)(OC)OC + chlorine (ClCl) → C#CCC(CC#C)(OC)OCCl + hydrogen chloride (Cl): chlorination of a saturated carbon | -1.188 | -1.172
C#CCC(CC#C)(OC)OC + chlorine (ClCl) → C#CCC(OC)(OC)C(Cl)C#C + hydrogen chloride (Cl): chlorination of a saturated carbon | -0.992 | -0.974
NCCOCOCOc1ccccc1 + chlorine (ClCl) → NC(Cl)COCOCOc1ccccc1 + hydrogen chloride (Cl): chlorination of a saturated carbon | -1.500 | -1.417
NCCOCOCOc1ccccc1 + nitric acid (O[N+](=O)[O-]) → NCCOCOCOc1ccc([N+](=O)[O-])cc1 + water (O): nitration of the aromatic ring with nitric acid | -1.380 | -1.293
NCCOCOCOc1ccccc1 + methane (C) → ethylamine (CCN) + COCOCOc1ccccc1: exchange of groups with methane | 0.195 | 0.100
NCCOCOCOc1ccccc1 + methane (C) → CCOCOCOc1ccccc1 + methylamine (CN): exchange of groups with methane | 0.151 | 0.059
NCCOCOCOc1ccccc1 + nitric acid (O[N+](=O)[O-]) → NCCOCOCOc1ccccc1[N+](=O)[O-] + water (O): nitration of the aromatic ring with nitric acid | -1.118 | -1.034
NCCOCOCOc1ccccc1 + chlorine (ClCl) → NCC(Cl)OCOCOc1ccccc1 + hydrogen chloride (Cl): chlorination of a saturated carbon | -1.495 | -1.413
NCCOCOCOc1ccccc1 + chlorine (ClCl) → NCCOCOCOc1ccc(Cl)cc1 + hydrogen chloride (Cl): chlorination of the aromatic ring | -1.391 | -1.337
NCCOCOCOc1ccccc1 + chlorine (ClCl) → NCCOCOCOc1cccc(Cl)c1 + hydrogen chloride (Cl): chlorination of the aromatic ring | -1.392 | -1.327
COC(=O)c1cccnc1N + chlorine (ClCl) → COC(=O)c1ccc(Cl)nc1N + hydrogen chloride (Cl): chlorination of the aromatic ring | -1.363 | -1.339
COC(=O)c1cccnc1N + nitric acid (O[N+](=O)[O-]) → COC(=O)c1cc([N+](=O)[O-])cnc1N + water (O): nitration of the aromatic ring with nitric acid | -1.311 | -1.237
COC(=O)c1cccnc1N + chlorine (ClCl) → Nc1ncccc1C(=O)OCCl + hydrogen chloride (Cl): chlorination of a saturated carbon | -1.220 | -1.178
COC(=O)c1cccnc1N + nitric acid (O[N+](=O)[O-]) → COC(=O)c1c([N+](=O)[O-])ccnc1N + water (O): nitration of the aromatic ring with nitric acid | -0.947 | -0.871
COC(=O)c1cccnc1N + chlorine (ClCl) → COC(=O)c1c(Cl)ccnc1N + hydrogen chloride (Cl): chlorination of the aromatic ring | -1.009 | -0.966
COC(=O)c1cccnc1N + water (O) → methanol (CO) + Nc1ncccc1C(=O)O: hydrolysis of the C(=O)-O bond | 0.208 | 0.161
COC(=O)c1cccnc1N + methane (C) → methyl formate (COC=O) + Cc1cccnc1N: exchange of groups with methane | 0.540 | 0.456